Chair cut from cubic boron nitride, B7H20N7, heated, 1.5 ps at each temperature, calculated

temperature (K)  bonds left from before heating  pieces  outcome
300              100%                            1       holds its shape
700              100%                            1       holds its shape
1100             100%                            1       holds its shape
1600             100%                            1       holds its shape
2200             88%                             3       loses a piece

Pieces at the end of 2200 K: B4H10N4, B3H8N3 and H2

Relaxed (Å):
B (-3.48, 1.80, 2.09); N (-2.57, 0.74, 1.45); N (-2.57, 2.99, 2.67); B (-2.12, -0.45, 1.97); B (-1.65, 3.93, 1.76); N (-1.12, -1.26, 1.21); N (-0.51, 3.08, 1.12); B (-0.31, -2.23, 1.73); B (0.28, 2.15, 1.74); N (0.78, -2.86, 0.82); N (1.19, 1.25, 0.97); B (1.59, -1.98, -0.23); B (1.73, 0.10, 1.47); N (2.47, -0.87, 0.54); H (-4.22, 2.29, 1.27); H (-4.07, 1.31, 3.03); H (-2.19, 1.02, 0.55); H (-3.22, 3.63, 3.13); H (-2.00, 2.62, 3.43); H (-2.43, -0.87, 3.04); H (-1.19, 4.79, 2.49); H (-2.34, 4.41, 0.89); H (-0.94, -0.94, 0.26); H (-0.44, 3.18, 0.12); H (-0.38, -2.65, 2.83); H (0.26, 1.96, 2.91); H (0.31, -3.55, 0.24); H (1.41, -3.42, 1.40); H (1.27, 1.45, -0.02); H (2.34, -2.69, -0.83); H (0.81, -1.39, -0.93); H (1.65, -0.24, 2.60); H (3.22, -1.33, 1.04); H (2.92, -0.36, -0.21)

* * *

Fish cut from gallium nitride, Ga11N11, heated, 1.5 ps at each temperature

| temperature (K) | bonds left from before heating | pieces | outcome |
| --- | --- | --- | --- |
| 300 | 100% | 1 | bends but holds |
| 700 | 100% | 1 | bends but holds |
| 1100 | 97% | 1 | folds up |
| 1600 | 77% | 1 | rearranges |
| 2200 | 77% | 1 | rearranges |

Relaxed (Å):
N (-6.38, -1.70, -2.11); N (-6.39, 1.98, 2.12); Ga (-5.27, -1.67, -0.57); Ga (-5.28, 0.46, 1.87); N (-5.58, -1.27, 1.23); Ga (-3.64, -1.57, 1.50); N (-3.48, -2.12, -0.38); N (-3.48, 0.22, 2.29); Ga (-1.70, -1.93, -0.32); Ga (-1.71, 0.19, 2.09); N (-1.64, -1.81, 1.71); Ga (-0.05, -2.52, 2.34); Ga (0.37, 0.34, -0.18); N (1.31, -3.39, 1.23); N (-0.10, -1.30, -1.02); N (1.31, -1.52, 3.35); N (-0.10, 0.97, 1.56); Ga (1.35, -2.10, -0.10); Ga (1.35, -0.04, 2.24); N (2.17, -0.30, 0.39); Ga (2.66, -2.68, 2.49); Ga (3.94, 0.26, -0.09)

* * *

House cut from table salt, Na20Cl20, heated, 1.5 ps at each temperature

temperature (K)  bonds left from before heating  pieces  outcome
300              98%                             1       holds its shape
700              94%                             1       holds its shape
1100             73%                             1       rearranges
1600             52%                             1       loses its order
2200             33%                             1       loses its order